Bond lengths and angles, computed (isolated molecules, atoms numbered as in the SMILES, hydrogens last)

C#CC[C@@H]1C(=O)N[C@H]1Cl

bond: length (Å)
C1#C2: 1.205
C2-C3: 1.462
C3-C4: 1.522
C4-C5: 1.539
C5=O6: 1.197
C5-N7: 1.375
N7-C8: 1.436
C8-Cl9: 1.787
C8-C4: 1.546

angle: value (degrees)
C1-C2-C3: 178.0
C2-C3-C4: 112.6
C3-C4-C5: 115.9
C3-C4-C8: 118.0
C5-C4-C8: 84.9
C4-C5-O6: 135.8
C4-C5-N7: 90.9
O6-C5-N7: 133.2
C5-N7-C8: 95.6
N7-C8-Cl9: 114.6
N7-C8-C4: 88.4
Cl9-C8-C4: 115.1

N#C[C@@H](CC1CC1)c1ccccc1

bond: length (Å)
N1#C2: 1.157
C2-C3: 1.466
C3-C4: 1.541
C4-C5: 1.502
C5-C6: 1.500
C6-C7: 1.505
C3-C8: 1.514
C8:C9: 1.392
C9:C10: 1.391
C10:C11: 1.390
C11:C12: 1.391
C12:C13: 1.389
C7-C5: 1.503
C13:C8: 1.394

angle: value (degrees)
N1-C2-C3: 178.0
C2-C3-C4: 109.7
C2-C3-C8: 111.8
C4-C3-C8: 111.2
C3-C4-C5: 113.0
C4-C5-C6: 119.2
C4-C5-C7: 118.7
C6-C5-C7: 60.2
C5-C6-C7: 60.0
C6-C7-C5: 59.8
C3-C8-C9: 121.9
C3-C8-C13: 118.7
C9-C8-C13: 119.3
C8-C9-C10: 120.2

CN(C)CC(=O)/C=C/C(N)=O

bond: length (Å)
C1-N2: 1.452
N2-C3: 1.454
N2-C4: 1.448
C4-C5: 1.516
C5=O6: 1.214
C5-C7: 1.489
C7=C8: 1.334
C8-C9: 1.490
C9-N10: 1.360
C9=O11: 1.216

angle: value (degrees)
C1-N2-C3: 110.4
C1-N2-C4: 110.8
C3-N2-C4: 110.6
N2-C4-C5: 112.3
C4-C5-O6: 121.1
C4-C5-C7: 116.8
O6-C5-C7: 122.1
C5-C7-C8: 120.4
C7-C8-C9: 120.8
C8-C9-N10: 114.2
C8-C9-O11: 123.2
N10-C9-O11: 122.7

CN(C)CC(=O)/C=C\C(N)=O

bond: length (Å)
C1-N2: 1.453
N2-C3: 1.455
N2-C4: 1.448
C4-C5: 1.518
C5=O6: 1.219
C5-C7: 1.482
C7=C8: 1.345
C8-C9: 1.499
C9-N10: 1.346
C9=O11: 1.222

angle: value (degrees)
C1-N2-C3: 110.5
C1-N2-C4: 110.6
C3-N2-C4: 110.4
N2-C4-C5: 112.4
C4-C5-O6: 119.5
C4-C5-C7: 115.1
O6-C5-C7: 125.3
C5-C7-C8: 130.8
C7-C8-C9: 134.0
C8-C9-N10: 119.1
C8-C9-O11: 117.4
N10-C9-O11: 123.5